Electron affinities of radicals, calculated (isolated molecules, 298.15 K, ±0.5 kcal/mol)

| radical | anion | electron affinity (kcal/mol) |
| --- | --- | --- |
| [O]C(=O)c1cocc1[N+](=O)[O-] | O=C([O-])c1cocc1[N+](=O)[O-] | 92.4 |